Conformers of CN[C@H]1CC[C@H](C#N)[C@](C)(C#N)NC1 (computed, isolated molecules, atoms numbered as in the SMILES, hydrogens last, machine-learned potential, ±0.4 kJ/mol)

conformer	shape	relative energy (kJ/mol)
1	C1-N2-C3-C4 156°	0.00
2	C1-N2-C3-C4 66°	0.54
3	C1-N2-C3-C4 162°	3.77
4	C1-N2-C3-C4 164°	4.43
5	C1-N2-C3-C4 67°	4.90